Deprotonation enthalpies, computed (isolated molecules, 298.15 K, ±0.5 kcal/mol)

**O=[N+]([O-])CC#CCC1CC1**

ion formed,atom,deprotonation enthalpy (kcal/mol)
O=[N+]([O-])[CH-]C#CCC1CC1,C,340.3

**O=[N+]([O-])CC#CCCO**

ion formed,atom,deprotonation enthalpy (kcal/mol)
O=[N+]([O-])[CH-]C#CCCO,C,335.4
O=[N+]([O-])CC#CCC[O-],O,366.9

**O=[N+]([O-])CC#CCCc1ccccc1**

ion formed,atom,deprotonation enthalpy (kcal/mol)
O=[N+]([O-])[CH-]C#CCCc1ccccc1,C,338.9

**O=[N+]([O-])CC#CC[N+](=O)[O-]**

ion formed,atom,deprotonation enthalpy (kcal/mol)
O=[N+]([O-])[CH-]C#CC[N+](=O)[O-],C,330.6

**OCC#CCBr**

ion formed,atom,deprotonation enthalpy (kcal/mol)
[O-]CC#CCBr,O,366.7